Conformers of COC(=O)[C@@](C)(Br)[C@@H]1C[C@](CO)(OC(F)(F)F)[C@H]1C(N)=O (calculated, gas phase, atoms numbered as in the SMILES, hydrogens last, from a machine-learned potential, ±0.1 kcal/mol)

conformer: shape, ΔE (kcal/mol)
1: C1-O2-C3-O4 -2°; O2-C3-C5-C6 165°; C3-C5-C8-C9 -68°; C9-C10-C11-O12 43°; C10-C11-O12-H33 76°; hydrogen bond O12-H···O21 1.86 Å, 0.00
2: C1-O2-C3-O4 0°; O2-C3-C5-C6 20°; C3-C5-C8-C9 62°; C9-C10-C11-O12 47°; C10-C11-O12-H33 79°; hydrogen bond O12-H···O21 1.85 Å, 0.27
3: C1-O2-C3-O4 0°; O2-C3-C5-C6 23°; C3-C5-C8-C9 63°; C9-C10-C11-O12 47°; C10-C11-O12-H33 78°; hydrogen bond O12-H···O21 1.85 Å, 0.64
4: C1-O2-C3-O4 0°; O2-C3-C5-C6 20°; C3-C5-C8-C9 73°; C9-C10-C11-O12 174°; C10-C11-O12-H33 -72°; hydrogen bond O12-H···O21 1.84 Å; hydrogen bond N20-H···O4 2.22 Å, 2.22
5: C1-O2-C3-O4 3°; O2-C3-C5-C6 -38°; C3-C5-C8-C9 -179°; C9-C10-C11-O12 52°; C10-C11-O12-H33 90°; hydrogen bond O12-H···O21 2.02 Å; hydrogen bond N20-H···O4 1.90 Å, 2.47